## Calculated tautomers (gas phase, 298.15 K, from a machine-learned potential, ±0.02 eV)

| tautomer A | tautomer B | ΔH (A to B) (eV) | ΔG (A to B) (eV) |
| --- | --- | --- | --- |
| CN(C)CC(O)=CC=C=[N+]([O-])O | CN(C)CC(=O)C=CC[N+](=O)[O-] | -1.811 | -1.789 |
| CN(C)CC(=O)C=CC=[N+]([O-])O | CN(C)CC(=O)C=CC[N+](=O)[O-] | -0.262 | -0.259 |
| CN(C)C=C(O)CC=C=[N+]([O-])O | CN(C)CC(=O)C=CC[N+](=O)[O-] | -1.891 | -1.873 |
| CN(C)C=C(O)CC=C[N+](=O)[O-] | CN(C)CC(=O)C=CC[N+](=O)[O-] | -0.259 | -0.260 |